**Conformers (computed, gas phase, atoms numbered as in the SMILES, hydrogens last, ±0.004 eV)**

**CO[C@@]1(N)CSC[C@@]2([Si](C)(C)C)NC[C@@H](C)[C@H](S(C)(=O)=O)[C@@H]12**

{"conformer": "1", "shape": "C1-O2-C3-N4 38°; O2-C3-N4-H26 55°; C7-C8-Si9-C10 42°; C15-C17-S18-C19 82°", "delta_e_ev": 0.000}
{"conformer": "2", "shape": "C1-O2-C3-N4 -63°; O2-C3-N4-H26 73°; C7-C8-Si9-C10 -89°; C15-C17-S18-C19 161°", "delta_e_ev": 0.015}
{"conformer": "3", "shape": "C1-O2-C3-N4 -67°; O2-C3-N4-H26 -40°; C7-C8-Si9-C10 166°; C15-C17-S18-C19 161°", "delta_e_ev": 0.038}
{"conformer": "4", "shape": "C1-O2-C3-N4 -66°; O2-C3-N4-H26 -80°; C7-C8-Si9-C10 41°; C15-C17-S18-C19 59°; hydrogen bond N4-H···O21 1.99 Å", "delta_e_ev": 0.179}
{"conformer": "5", "shape": "C1-O2-C3-N4 -65°; O2-C3-N4-H26 -168°; C7-C8-Si9-C10 -82°; C15-C17-S18-C19 -42°", "delta_e_ev": 0.221}

**C1C[C@@H]2Oc3nn[nH]c3[C@@H]2C1**

{"conformer": "1", "shape": "differs in other angles", "delta_e_ev": 0.000}
{"conformer": "2", "shape": "differs in other angles", "delta_e_ev": 0.057}

**N[C@@H](C(=O)NCCc1ccccc1)C(F)(F)F**

{"conformer": "1", "shape": "H18-N1-C2-C3 -36°; N1-C2-C3-O4 23°; C2-C3-N5-C6 -176°; C3-N5-C6-C7 80°; N5-C6-C7-C8 62°", "delta_e_ev": 0.000}
{"conformer": "2", "shape": "H18-N1-C2-C3 167°; N1-C2-C3-O4 166°; C2-C3-N5-C6 -173°; C3-N5-C6-C7 74°; N5-C6-C7-C8 57°", "delta_e_ev": 0.010}
{"conformer": "3", "shape": "H18-N1-C2-C3 -179°; N1-C2-C3-O4 -147°; C2-C3-N5-C6 -164°; C3-N5-C6-C7 109°; N5-C6-C7-C8 -47°", "delta_e_ev": 0.024}
{"conformer": "4", "shape": "H18-N1-C2-C3 166°; N1-C2-C3-O4 163°; C2-C3-N5-C6 -178°; C3-N5-C6-C7 -80°; N5-C6-C7-C8 175°", "delta_e_ev": 0.037}
{"conformer": "5", "shape": "H18-N1-C2-C3 166°; N1-C2-C3-O4 163°; C2-C3-N5-C6 -168°; C3-N5-C6-C7 111°; N5-C6-C7-C8 -52°", "delta_e_ev": 0.049}

**CS(=O)(=O)[C@@H]1CNCSC1**

{"conformer": "1", "shape": "C1-S2-C5-C6 -172°; S2 on C5 equatorial", "delta_e_ev": 0.000}
{"conformer": "2", "shape": "C1-S2-C5-C6 62°; S2 on C5 equatorial", "delta_e_ev": 0.015}
{"conformer": "3", "shape": "C1-S2-C5-C6 -171°; S2 on C5 equatorial", "delta_e_ev": 0.113}
{"conformer": "4", "shape": "C1-S2-C5-C6 64°; S2 on C5 equatorial", "delta_e_ev": 0.136}
{"conformer": "5", "shape": "C1-S2-C5-C6 -169°", "delta_e_ev": 0.195}

**COC(=O)C[P@@](C)[C@]1(/N=C(\C)c2nnn[nH]2)CC[C@@H](CN)C1**

{"conformer": "1", "shape": "C1-O2-C3-O4 1°; O2-C3-C5-P6 73°; C3-C5-P6-C7 -71°; C5-P6-C8-N9 46°; P6-C8-N9-C10 73°; hydrogen bond N16-H···O4 2.01 Å", "delta_e_ev": 0.000}
{"conformer": "2", "shape": "C1-O2-C3-O4 -4°; O2-C3-C5-P6 -62°; C3-C5-P6-C7 179°; C5-P6-C8-N9 -68°; P6-C8-N9-C10 104°", "delta_e_ev": 0.061}
{"conformer": "3", "shape": "C1-O2-C3-O4 1°; O2-C3-C5-P6 100°; C3-C5-P6-C7 78°; C5-P6-C8-N9 71°; P6-C8-N9-C10 71°", "delta_e_ev": 0.077}
{"conformer": "4", "shape": "C1-O2-C3-O4 0°; O2-C3-C5-P6 165°; C3-C5-P6-C7 -180°; C5-P6-C8-N9 -155°; P6-C8-N9-C10 -70°", "delta_e_ev": 0.149}
{"conformer": "5", "shape": "C1-O2-C3-O4 1°; O2-C3-C5-P6 99°; C3-C5-P6-C7 79°; C5-P6-C8-N9 58°; P6-C8-N9-C10 75°", "delta_e_ev": 0.170}

**N[C@@H]1N[C@@H]2CNC[C@H](S(N)(=O)=O)[C@H]2CO1**

{"conformer": "1", "shape": "H16-N1-C2-N3 -179°; C7-C8-S9-N10 54°; C8-S9-N10-H27 119°; N1 on C2 equatorial; C5 on C4 equatorial; C8 on C13 equatorial; N3 on C4 equatorial; S9 on C8 equatorial; C14 on C13 equatorial", "delta_e_ev": 0.000}
{"conformer": "2", "shape": "H16-N1-C2-N3 -180°; C7-C8-S9-N10 -70°; C8-S9-N10-H27 119°; N1 on C2 equatorial; C5 on C4 equatorial; C8 on C13 equatorial; N3 on C4 equatorial; S9 on C8 equatorial; C14 on C13 equatorial", "delta_e_ev": 0.000}
{"conformer": "3", "shape": "H16-N1-C2-N3 -180°; C7-C8-S9-N10 160°; C8-S9-N10-H27 -112°; N1 on C2 equatorial; C5 on C4 equatorial; C8 on C13 equatorial; N3 on C4 equatorial; S9 on C8 equatorial; C14 on C13 equatorial", "delta_e_ev": 0.022}
{"conformer": "4", "shape": "H16-N1-C2-N3 62°; C7-C8-S9-N10 -56°; C8-S9-N10-H27 121°", "delta_e_ev": 0.138}